Computed enthalpies of isomers (isolated molecules, 298.15 K)

**C6H5BrO2 (±0.008 eV)**

isomer                relative enthalpy (eV)
C=C/C=C(\Br)C(=O)C=O  0.000
C=C/C=C(/Br)C(=O)C=O  0.190

**C13H18N4O3S3 (±0.014 eV)**

isomer                                                 relative enthalpy (eV)
O=S(=O)(N[C@@H]1C[C@@H]2CCSCC[C@]2(/C=N\O)S1)c1ccnnc1  0.138
O=S(=O)(N[C@@H]1C[C@H]2CCSCC[C@@]2(/C=N\O)S1)c1ccnnc1  0.083
O=S(=O)(N[C@@H]1C[C@H]2CCSCC[C@@]2(/C=N/O)S1)c1ccnnc1  0.000
O=S(=O)(N[C@@H]1C[C@@H]2CCSCC[C@]2(/C=N/O)S1)c1ccnnc1  0.040

**C9H12N6O4S4 (±0.014 eV)**

isomer                                         relative enthalpy (eV)
CO[C@@H](CO/C(=C/S(=O)(=O)Nc1ncsn1)c1nnsn1)SC  0.125
CO[C@@H](CO/C(=C\S(=O)(=O)Nc1ncsn1)c1nnsn1)SC  0.000

**C8H15BN2O6S (±0.012 eV)**

isomer                                              relative enthalpy (eV)
COC(=O)[C@@]12CS[C@@](N)(B(O)O)O[C@H]1[C@H](N)CO2   0.217
COC(=O)[C@@]12CS[C@](N)(B(O)O)O[C@@H]1[C@@H](N)CO2  0.000
COC(=O)[C@@]12CS[C@@](N)(B(O)O)O[C@@H]1[C@H](N)CO2  0.080

**C11H19NO (±0.02 eV)**

isomer                               relative enthalpy (eV)
CC(=O)N[C@@H]1CC[C@H]2CCC[C@@H]2C1   0.000
CC(=O)[C@@H]1CCC[C@@H]2NCC[C@@H]2C1  1.000
Cc1occ(N(C)C)c1C(C)(C)C              1.913
C1C[C@@H]2CCO[C@@]23CCNC[C@H]3C1     1.077
C=C(OCC)[C@@H]1CC[C@@H]2NCC[C@@H]21  1.723

**C12H14N2O2 (±0.011 eV)**

isomer                                  relative enthalpy (eV)
CC(C)[C@@H]1C(=O)NC(=O)[C@H]1c1ccncc1   0.000
CC(C)[C@@H]1C(=O)NC(=O)[C@@H]1c1ccncc1  0.082

**C9H11N3O4S (±0.03 eV)**

isomer                                           relative enthalpy (eV)
O=C(O)[C@@H]1CC[C@H](S(=O)(=O)c2ccnnc2)N1        0.000
CCc1c(NOC(N)=O)sc(C#N)c1OCO                      0.357
CC(=O)c1cnc(S[C@@H]2COC[C@H]2[N+](=O)[O-])[nH]1  1.701

**C9H14 (±0.018 eV)**

isomer                  relative enthalpy (eV)
C=C(C)C1=C[C@@H](CC)C1  0.450
C[C@@H]1CCC=C1C1CC1     0.000
C=C[C@@H]1C=C(C(C)C)C1  0.683
C=C(C)[C@@H]1C=C1C(C)C  1.475
CCC1=C[C@@H](C2CC2)C1   1.016
C=CC[C@@H]1C=C(CC)C1    0.767